# Bond strengths (calculated, gas phase, 298.15 K, ±2 kJ/mol)

## C=CCCC(N)C=C

bond: radicals formed; bond dissociation enthalpy (kJ/mol)
C-C: [CH2]CC=C + C=C[CH]N; 285.8
C-N: C=C[CH]CCC=C + [NH2]; 304.5
C-C: [CH2]C=C + [CH2]C(N)C=C; 315.3
C-H: C=CCC[C](N)C=C + [H]; 321.9
C-H: C=C[CH]CC(N)C=C + [H]; 357.5
C-C: C=CCC[CH]N + [CH]=C; 392.9
C-H: C=CC[CH]C(N)C=C + [H]; 416.1
C-C: [CH]=C + [CH2]CC(N)C=C; 419.8
N-H: C=CCCC([NH])C=C + [H]; 423.5
C-H: C=[C]CCC(N)C=C + [H]; 450.0
C-H: C=[C]C(N)CCC=C + [H]; 453.0
C-H: [CH]=CC(N)CCC=C + [H]; 466.2
C-H: [CH]=CCCC(N)C=C + [H]; 466.2

## C=CCCC(S)C=C

C-S: C=C[CH]CCC=C + [SH]; 257.2
C-C: [CH2]CC=C + C=C[CH]S; 303.4
C-C: [CH2]C=C + [CH2]C(S)C=C; 314.7
C-H: C=CCC[C](S)C=C + [H]; 342.5
C-H: C=C[CH]CC(S)C=C + [H]; 360.7
S-H: C=CCCC([S])C=C + [H]; 367.7
C-C: C=CCC[CH]S + [CH]=C; 399.2
C-H: C=CC[CH]C(S)C=C + [H]; 417.1
C-C: [CH]=C + [CH2]CC(S)C=C; 421.6
C-H: C=[C]CCC(S)C=C + [H]; 451.1
C-H: C=[C]C(S)CCC=C + [H]; 458.1
C-H: [CH]=CC(S)CCC=C + [H]; 466.4
C-H: [CH]=CCCC(S)C=C + [H]; 466.8

## C=CC(C#CC)N=C=O

C-N: C=C[CH]C#CC + [N]=C=O; 280.9
C-H: C=C[C](C#CC)N=C=O + [H]; 298.5
C-C: [CH]=C + CC#C[CH]N=C=O; 346.9
C-H: [CH2]C#CC(C=C)N=C=O + [H]; 384.1
C-C: C=C[CH]N=C=O + [C]#CC; 426.1
C-H: C=[C]C(C#CC)N=C=O + [H]; 463.7
C-H: [CH]=CC(C#CC)N=C=O + [H]; 468.9
C-C: [C]#CC(C=C)N=C=O + [CH3]; 531.1

## C=CC(C)N=C=O

C-C: C=C[CH]N=C=O + [CH3]; 298.8
C-N: C=C[CH]C + [N]=C=O; 322.8
C-H: C=C[C](C)N=C=O + [H]; 327.7
C-C: [CH]=C + C[CH]N=C=O; 389.4
C-H: [CH2]C(C=C)N=C=O + [H]; 433.0
C-H: C=[C]C(C)N=C=O + [H]; 456.2
C-H: [CH]=CC(C)N=C=O + [H]; 467.7

## C=CC(C=O)N=C=O

C-C: C=C[CH]N=C=O + [CH]=O; 264.3
C-H: C=C[C](C=O)N=C=O + [H]; 290.9
C-N: C=C[CH]C=O + [N]=C=O; 297.2
C-C: [CH]=C + O=C=N[CH]C=O; 342.4
C-H: C=CC([C]=O)N=C=O + [H]; 378.0
C-H: C=[C]C(C=O)N=C=O + [H]; 459.9
C-H: [CH]=CC(C=O)N=C=O + [H]; 469.1

## C=CC(CC#N)N=C=O

C-C: C=C[CH]N=C=O + [CH2]C#N; 263.0
C-N: C=C[CH]CC#N + [N]=C=O; 322.9
C-H: C=C[C](CC#N)N=C=O + [H]; 339.1
C-C: [CH]=C + N#CC[CH]N=C=O; 396.6
C-H: C=CC([CH]C#N)N=C=O + [H]; 396.8
C-H: C=[C]C(CC#N)N=C=O + [H]; 461.6
C-H: [CH]=CC(CC#N)N=C=O + [H]; 467.9
C-C: [CH2]C(C=C)N=C=O + [C]#N; 505.8

## C=CC(CC(=O)O)N=C=O

C-C: C=C[CH]N=C=O + [CH2]C(=O)O; 279.7
C-N: C=C[CH]CC(=O)O + [N]=C=O; 323.0
C-H: C=C[C](CC(=O)O)N=C=O + [H]; 337.4
C-C: [CH2]C(C=C)N=C=O + O=[C]O; 393.6
C-C: [CH]=C + O=C=N[CH]CC(=O)O; 394.2
C-H: C=CC([CH]C(=O)O)N=C=O + [H]; 403.2
C-H: C=[C]C(CC(=O)O)N=C=O + [H]; 458.6
C-O: C=CC(C[C]=O)N=C=O + [OH]; 460.8
O-H: C=CC(CC([O])=O)N=C=O + [H]; 463.8
C-H: [CH]=CC(CC(=O)O)N=C=O + [H]; 469.2

## C=CC(CC(C)=O)N=C=O

C-C: C=C[CH]N=C=O + [CH2]C(C)=O; 273.4
C-N: C=C[CH]CC(C)=O + [N]=C=O; 325.8
C-H: C=C[C](CC(C)=O)N=C=O + [H]; 331.3
C-C: [CH2]C(C=C)N=C=O + C[C]=O; 356.7
C-C: C=CC(C[C]=O)N=C=O + [CH3]; 358.7
C-H: C=CC([CH]C(C)=O)N=C=O + [H]; 392.2
C-C: [CH]=C + CC(=O)C[CH]N=C=O; 394.3
C-H: [CH2]C(=O)CC(C=C)N=C=O + [H]; 403.4
C-H: C=[C]C(CC(C)=O)N=C=O + [H]; 460.4
C-H: [CH]=CC(CC(C)=O)N=C=O + [H]; 468.5